One bond to hydrogen stretched or pressed, calculated positions (Å) and forces (eV/Å, ±0.009). Atoms in the order of the SMILES, hydrogens last

| molecule | bond | relaxed length (Å) | length (Å) | force on H, away from its neighbour (eV/Å) | energy above the relaxed shape (eV) |
| --- | --- | --- | --- | --- | --- |
| C[C@H](CC(N)=O)OC(=O)CCC(=O)O | C1–H17 | 1.08 | 1.20 | -2.67 | 0.16 |
| O[C@H](C[C@@H]1CO1)c1ccccc1 | C3–H16 | 1.09 | 1.00 | 3.62 | 0.14 |
| CC(=O)[C@H](Cl)CCP(C)C | C4–H14 | 1.09 | 1.01 | 3.72 | 0.15 |

**C[C@H](CC(N)=O)OC(=O)CCC(=O)O**

27
positions, forces
C -3.12 -0.65 -0.21 -0.45 -1.11 -2.08
C -1.64 -0.67 0.09 0.01 -0.06 -0.10
C -1.31 -0.05 1.45 -0.04 0.01 0.00
C -1.19 -1.13 2.50 0.01 0.00 -0.02
N -0.02 -1.82 2.46 0.02 -0.03 0.01
O -2.08 -1.38 3.30 -0.02 0.00 0.03
O -0.99 0.08 -0.96 0.03 0.01 0.00
C 0.33 -0.11 -1.06 -0.04 0.00 0.02
O 0.96 -0.87 -0.36 0.00 -0.01 0.00
C 0.93 0.73 -2.15 0.05 -0.01 0.00
C 2.41 0.97 -1.90 -0.01 -0.01 -0.04
C 2.62 1.74 -0.62 0.01 0.00 -0.02
O 1.74 2.16 0.09 -0.02 0.01 0.02
O 3.93 1.92 -0.36 0.01 0.04 0.07
H -3.65 -1.16 0.59 -0.03 -0.05 -0.07
H -3.48 0.38 -0.25 -0.03 -0.02 -0.09
H -3.36 -1.19 -1.25 0.53 1.22 2.32
H -1.26 -1.69 0.04 -0.01 0.00 0.01
H -0.36 0.49 1.38 0.00 0.01 -0.01
H -2.09 0.64 1.76 0.01 0.00 0.01
H 0.07 -2.64 3.03 0.00 0.02 -0.02
H 0.60 -1.69 1.68 -0.01 0.00 0.00
H 0.79 0.20 -3.09 0.00 0.00 0.00
H 0.38 1.67 -2.21 -0.02 0.02 0.00
H 2.95 0.04 -1.81 0.00 -0.01 0.00
H 2.86 1.54 -2.71 -0.01 0.00 0.02
H 3.97 2.42 0.47 0.00 -0.03 -0.06

**O[C@H](C[C@@H]1CO1)c1ccccc1**

24
positions, forces
O -0.47 1.74 0.83 0.00 -0.02 0.03
C 0.21 0.54 0.51 -0.02 0.09 0.00
C 1.14 0.74 -0.69 -1.35 2.99 0.89
C 2.28 1.70 -0.46 -0.03 0.08 0.02
C 2.92 1.93 0.83 0.01 0.02 0.02
O 2.00 2.90 0.30 0.01 -0.01 -0.01
C -0.81 -0.53 0.19 -0.01 -0.03 -0.01
C -0.46 -1.87 0.32 0.00 -0.01 0.00
C -1.37 -2.87 -0.02 0.03 0.04 0.00
C -2.63 -2.53 -0.50 -0.02 -0.03 -0.01
C -2.98 -1.19 -0.62 0.04 0.03 0.01
C -2.08 -0.19 -0.28 -0.01 0.01 0.00
H 0.19 2.44 0.83 0.00 0.00 -0.01
H 0.79 0.19 1.37 0.00 0.00 0.00
H 0.54 1.10 -1.53 -0.02 0.06 0.03
H 1.53 -0.14 -0.96 1.40 -3.20 -0.96
H 2.88 1.91 -1.34 0.01 0.00 0.00
H 2.56 1.41 1.71 0.00 -0.01 0.00
H 3.95 2.26 0.87 -0.01 0.00 0.00
H 0.52 -2.14 0.70 0.00 0.00 0.00
H -1.09 -3.91 0.09 0.00 -0.02 0.00
H -3.34 -3.31 -0.76 0.00 0.00 0.00
H -3.97 -0.92 -0.98 -0.02 0.00 -0.01
H -2.35 0.85 -0.36 0.00 -0.01 0.00

**CC(=O)[C@H](Cl)CCP(C)C**

24
positions, forces
C 2.51 -1.36 0.96 0.00 0.02 0.02
C 1.03 -1.40 1.16 0.05 0.08 -0.07
O 0.49 -0.99 2.17 -0.02 0.00 0.05
C 0.12 -2.08 0.12 0.74 3.21 -1.36
Cl 0.96 -2.44 -1.42 0.02 0.00 -0.02
C -1.19 -1.33 -0.12 0.01 0.07 -0.03
C -1.08 -0.07 -0.97 -0.03 0.01 0.00
P 0.11 1.20 -0.36 0.00 0.00 0.01
C -0.25 2.50 -1.60 0.01 0.00 0.01
C -0.85 1.86 1.06 -0.02 -0.02 -0.01
H 2.97 -0.92 1.83 -0.01 0.00 -0.01
H 2.89 -2.37 0.80 0.01 -0.02 -0.01
H 2.74 -0.78 0.07 0.00 0.00 0.00
H -0.09 -2.98 0.52 -0.79 -3.35 1.41
H -1.88 -2.02 -0.59 0.01 0.00 0.00
H -1.58 -1.09 0.87 0.00 0.00 0.00
H -0.75 -0.34 -1.98 -0.01 0.00 0.01
H -2.07 0.38 -1.07 0.01 -0.01 0.00
H 0.14 2.20 -2.57 0.00 0.00 -0.01
H 0.25 3.43 -1.31 0.01 0.01 0.00
H -1.32 2.69 -1.69 -0.01 0.00 0.00
H -1.88 2.08 0.78 0.01 0.00 0.00
H -0.38 2.78 1.42 0.01 0.01 0.01
H -0.84 1.14 1.88 0.00 0.01 -0.01